Electron affinities of radicals, computed (gas phase, 298.15 K, ±2 kJ/mol)

{"radical": "CSC1CCN(C[O])C1", "anion": "CSC1CCN(C[O-])C1", "electron_affinity_kj_per_mol": 224}
{"radical": "CSC1CCN([NH])C1", "anion": "CSC1CCN([NH-])C1", "electron_affinity_kj_per_mol": 34}
{"radical": "CSN1CC[C](C=O)C1", "anion": "CSN1CC[C-](C=O)C1", "electron_affinity_kj_per_mol": 181}
{"radical": "CSN1CCC(C[O])C1", "anion": "CSN1CCC(C[O-])C1", "electron_affinity_kj_per_mol": 226}
{"radical": "CSN1CCC([NH])C1", "anion": "CSN1CCC([NH-])C1", "electron_affinity_kj_per_mol": 105}
{"radical": "FC(F)(F)C1CC[N]C1", "anion": "FC(F)(F)C1CC[N-]C1", "electron_affinity_kj_per_mol": 104}